**Enthalpies of homolysis, computed (isolated molecules, 298.15 K, machine-learned potential, ±0.5 kcal/mol)**

CC(=O)NC(C)CN

bond: radicals formed, enthalpy of homolysis (kcal/mol)
C-C: C[CH]NC(C)=O + [CH2]N, 78.2
C-C: CC(=O)N[CH]CN + [CH3] (methyl radical), 83.3
C-N: [CH2]C(C)NC(C)=O + [NH2] (amino radical), 88.0
C-C: [CH3] (methyl radical) + CC(CN)N[C]=O, 88.1
C-H: CC(=O)NC(C)[CH]N + [H] (hydrogen atom), 91.9
C-H: C[C](CN)NC(C)=O + [H] (hydrogen atom), 93.4
C-N: C[C]=O (acetyl radical) + CC([NH])CN, 97.4
C-N: CC([NH])=O + C[CH]CN, 98.2
C-H: [CH2]C(=O)NC(C)CN + [H] (hydrogen atom), 98.4
N-H: CC(=O)NC(C)C[NH] + [H] (hydrogen atom), 100.2
C-H: [CH2]C(CN)NC(C)=O + [H] (hydrogen atom), 102.4
N-H: CC(=O)[N]C(C)CN + [H] (hydrogen atom), 108.1

CC(=O)OCC(C)CN

C-C: C[CH]COC(C)=O + [CH2]N, 82.9
C-N: [CH2]C(C)COC(C)=O + [NH2] (amino radical), 87.1
C-C: [CH2]OC(C)=O + C[CH]CN, 90.2
C-O: CC([O])=O + [CH2]C(C)CN, 90.8
C-C: CC(=O)OC[CH]CN + [CH3] (methyl radical), 91.3
C-H: CC(=O)OCC(C)[CH]N + [H] (hydrogen atom), 92.0
C-C: [CH3] (methyl radical) + CC(CN)CO[C]=O, 94.3
C-H: C[C](CN)COC(C)=O + [H] (hydrogen atom), 97.2
C-H: [CH2]C(=O)OCC(C)CN + [H] (hydrogen atom), 98.6
C-H: CC(=O)O[CH]C(C)CN + [H] (hydrogen atom), 99.6
C-O: C[C]=O (acetyl radical) + CC(CN)C[O], 100.4
N-H: CC(=O)OCC(C)C[NH] + [H] (hydrogen atom), 100.8
C-H: [CH2]C(CN)COC(C)=O + [H] (hydrogen atom), 101.9

CC(C)C(C)CN

C-C: C[CH]C(C)C + [CH2]N, 79.3
C-C: C[CH]C (isopropyl radical) + C[CH]CN, 84.8
C-N: [CH2]C(C)C(C)C + [NH2] (amino radical), 84.9
C-C: [CH3] (methyl radical) + C[CH]C(C)CN, 86.9
C-C: CC(C)[CH]CN + [CH3] (methyl radical), 87.5
C-H: CC(C)C(C)[CH]N + [H] (hydrogen atom), 92.0
C-H: C[C](C)C(C)CN + [H] (hydrogen atom), 96.0
C-H: C[C](CN)C(C)C + [H] (hydrogen atom), 96.6
N-H: CC(C)C(C)C[NH] + [H] (hydrogen atom), 98.9
C-H: [CH2]C(CN)C(C)C + [H] (hydrogen atom), 100.9
C-H: [CH2]C(C)C(C)CN + [H] (hydrogen atom), 101.2